Computed conformers (isolated molecules, atoms numbered as in the SMILES, hydrogens last, from a machine-learned potential, ±0.4 kJ/mol)

C=C(C)[C@@H]1NC(=O)[C@H]1C1CCC1

{"conformer": "1", "shape": "C1-C2-C4-N5 -142°; C6-C8-C9-C10 -64°", "energy_above_the_lowest_kj_per_mol": 0.0}
{"conformer": "2", "shape": "C1-C2-C4-N5 -141°; C6-C8-C9-C10 -79°", "energy_above_the_lowest_kj_per_mol": 3.2}
{"conformer": "3", "shape": "C1-C2-C4-N5 -140°; C6-C8-C9-C10 52°", "energy_above_the_lowest_kj_per_mol": 3.2}
{"conformer": "4", "shape": "C1-C2-C4-N5 -142°; C6-C8-C9-C10 38°", "energy_above_the_lowest_kj_per_mol": 3.9}
{"conformer": "5", "shape": "C1-C2-C4-N5 -141°; C6-C8-C9-C10 159°", "energy_above_the_lowest_kj_per_mol": 7.1}

O=CCC(=O)OC(=O)CC1CCC1

{"conformer": "1", "shape": "O1-C2-C3-C4 9°; C2-C3-C4-O5 128°; C3-C4-O6-C7 -22°; C4-O6-C7-O8 -26°; O6-C7-C9-C10 -176°", "energy_above_the_lowest_kj_per_mol": 0.0}
{"conformer": "2", "shape": "O1-C2-C3-C4 6°; C2-C3-C4-O5 -122°; C3-C4-O6-C7 17°; C4-O6-C7-O8 13°; O6-C7-C9-C10 81°", "energy_above_the_lowest_kj_per_mol": 0.8}
{"conformer": "3", "shape": "O1-C2-C3-C4 8°; C2-C3-C4-O5 127°; C3-C4-O6-C7 -22°; C4-O6-C7-O8 -24°; O6-C7-C9-C10 -178°", "energy_above_the_lowest_kj_per_mol": 2.7}
{"conformer": "4", "shape": "O1-C2-C3-C4 7°; C2-C3-C4-O5 128°; C3-C4-O6-C7 -24°; C4-O6-C7-O8 -23°; O6-C7-C9-C10 59°", "energy_above_the_lowest_kj_per_mol": 3.5}
{"conformer": "5", "shape": "O1-C2-C3-C4 10°; C2-C3-C4-O5 127°; C3-C4-O6-C7 -23°; C4-O6-C7-O8 -23°; O6-C7-C9-C10 168°", "energy_above_the_lowest_kj_per_mol": 4.0}

CC[C@@H]1O[C@@H]1Oc1ccccc1

{"conformer": "1", "shape": "C1-C2-C3-O4 -73°; O4-C5-O6-C7 84°; C5-O6-C7-C8 162°", "energy_above_the_lowest_kj_per_mol": 0.0}
{"conformer": "2", "shape": "C1-C2-C3-O4 161°; O4-C5-O6-C7 84°; C5-O6-C7-C8 163°", "energy_above_the_lowest_kj_per_mol": 0.1}
{"conformer": "3", "shape": "C1-C2-C3-O4 168°; O4-C5-O6-C7 -168°; C5-O6-C7-C8 10°", "energy_above_the_lowest_kj_per_mol": 7.1}
{"conformer": "4", "shape": "C1-C2-C3-O4 -72°; O4-C5-O6-C7 -162°; C5-O6-C7-C8 -170°", "energy_above_the_lowest_kj_per_mol": 7.3}

Cc1ccc2c(C(C)(F)F)cccc2c1

{"conformer": "1", "shape": "C5-C6-C7-C8 -71°", "energy_above_the_lowest_kj_per_mol": 0.0}
{"conformer": "2", "shape": "C5-C6-C7-C8 180°", "energy_above_the_lowest_kj_per_mol": 2.3}

C=Cc1cccnc1CC(=O)c1ccc2c(c1)NCC2

{"conformer": "1", "shape": "C1-C2-C3-C4 28°; N7-C8-C9-C10 105°; C8-C9-C10-O11 103°; C9-C10-C12-C13 1°", "energy_above_the_lowest_kj_per_mol": 0.0}
{"conformer": "2", "shape": "C1-C2-C3-C4 28°; N7-C8-C9-C10 105°; C8-C9-C10-O11 104°; C9-C10-C12-C13 178°", "energy_above_the_lowest_kj_per_mol": 0.5}
{"conformer": "3", "shape": "C1-C2-C3-C4 29°; N7-C8-C9-C10 104°; C8-C9-C10-O11 101°; C9-C10-C12-C13 -176°", "energy_above_the_lowest_kj_per_mol": 0.6}
{"conformer": "4", "shape": "C1-C2-C3-C4 -28°; N7-C8-C9-C10 120°; C8-C9-C10-O11 119°; C9-C10-C12-C13 -9°", "energy_above_the_lowest_kj_per_mol": 0.9}
{"conformer": "5", "shape": "C1-C2-C3-C4 -27°; N7-C8-C9-C10 118°; C8-C9-C10-O11 117°; C9-C10-C12-C13 170°", "energy_above_the_lowest_kj_per_mol": 1.4}

CC(=O)C/C=C/[C@@H](O)F

{"conformer": "1", "shape": "C1-C2-C4-C5 -176°; C2-C4-C5-C6 125°; C5-C6-C7-O8 19°; C6-C7-O8-H18 47°", "energy_above_the_lowest_kj_per_mol": 0.0}
{"conformer": "2", "shape": "C1-C2-C4-C5 -166°; C2-C4-C5-C6 131°; C5-C6-C7-O8 131°; C6-C7-O8-H18 -175°", "energy_above_the_lowest_kj_per_mol": 2.2}
{"conformer": "3", "shape": "C1-C2-C4-C5 164°; C2-C4-C5-C6 -131°; C5-C6-C7-O8 127°; C6-C7-O8-H18 -177°", "energy_above_the_lowest_kj_per_mol": 2.6}
{"conformer": "4", "shape": "C1-C2-C4-C5 -85°; C2-C4-C5-C6 113°; C5-C6-C7-O8 127°; C6-C7-O8-H18 -176°", "energy_above_the_lowest_kj_per_mol": 2.9}
{"conformer": "5", "shape": "C1-C2-C4-C5 88°; C2-C4-C5-C6 -117°; C5-C6-C7-O8 127°; C6-C7-O8-H18 -176°", "energy_above_the_lowest_kj_per_mol": 3.0}